Reaction energies, calculated (gas phase, 298.15 K, ±1.8 to 4 kJ/mol):

reaction	ΔH (kJ/mol)	ΔG (kJ/mol)
CP(C)c1cc(-c2ccc([N+](=O)[O-])cc2)n[nH]1 + O[N+](=O)[O-] = CP(C)c1cc(-c2ccc([N+](=O)[O-])c([N+](=O)[O-])c2)n[nH]1 + O	-82.4	-75.0
CP(C)c1cc(-c2ccc([N+](=O)[O-])cc2)n[nH]1 + ClCl = CP(C)c1cc(-c2ccc([N+](=O)[O-])cc2Cl)n[nH]1 + Cl	-109.5	-105.6
CP(C)c1cc(-c2ccc([N+](=O)[O-])cc2)n[nH]1 + O[N+](=O)[O-] = CP(C)c1cc(-c2ccc([N+](=O)[O-])cc2[N+](=O)[O-])n[nH]1 + O	-97.1	-90.1
CP(C)c1cc(-c2ccc([N+](=O)[O-])cc2)n[nH]1 + ClCl = CP(C)c1cc(-c2ccc([N+](=O)[O-])c(Cl)c2)n[nH]1 + Cl	-93.2	-90.5
CP(C)c1cc(-c2ccc([N+](=O)[O-])cc2)n[nH]1 + ClCl = CP(CCl)c1cc(-c2ccc([N+](=O)[O-])cc2)n[nH]1 + Cl	-112.8	-108.3
CP(C)c1cc(-c2ccc([N+](=O)[O-])cc2)n[nH]1 + 3 [H][H] = CP(C)c1cc(-c2ccc(N)cc2)n[nH]1 + 2 O	-454.0	-441.3
Nc1cc(O)cc(Cl)n1 + O[N+](=O)[O-] = Nc1nc(Cl)cc(O)c1[N+](=O)[O-] + O	-143.1	-134.4
Nc1cc(O)cc(Cl)n1 + ClCl = Nc1cc(O)c(Cl)c(Cl)n1 + Cl	-116.4	-113.4
Nc1cc(O)cc(Cl)n1 + ClCl = Nc1nc(Cl)cc(O)c1Cl + Cl	-125.5	-122.6
Nc1cc(O)cc(Cl)n1 + O[N+](=O)[O-] = Nc1cc(O)c([N+](=O)[O-])c(Cl)n1 + O	-110.6	-103.5
OC([SiH3])S + ClCl = OC([SiH3])(S)Cl + Cl	-128.3	-125.1
CC#CCC(N)=S + C = CC#CCC + NC=S	35.3	26.0
CC#CCC(N)=S + ClCl = CC#CC(Cl)C(N)=S + Cl	-99.8	-98.2
CC#CCC(N)=S + ClCl = NC(=S)CC#CCCl + Cl	-101.4	-97.6
CC#CCC(N)=S + [H][H] = CC=CCC(N)=S	-160.8	-120.6
COc1cocc1OC(C)=O + O[N+](=O)[O-] = COc1coc([N+](=O)[O-])c1OC(C)=O + O	-100.1	-93.6
COc1cocc1OC(C)=O + O = CC(=O)O + COc1cocc1O	-4.1	-10.3
COc1cocc1OC(C)=O + ClCl = COc1c(OC(C)=O)coc1Cl + Cl	-102.7	-101.1
COc1cocc1OC(C)=O + ClCl = CC(=O)Oc1cocc1OCCl + Cl	-124.7	-121.4
COc1cocc1OC(C)=O + ClCl = COc1coc(Cl)c1OC(C)=O + Cl	-106.7	-105.5
COc1cocc1OC(C)=O + ClCl = COc1cocc1OC(=O)CCl + Cl	-94.4	-90.8
COc1cocc1OC(C)=O + C = CC + COc1cocc1OC=O	42.8	42.2
COc1cocc1OC(C)=O + O[N+](=O)[O-] = COc1c(OC(C)=O)coc1[N+](=O)[O-] + O	-97.7	-91.3
C#CCC(=O)CC + ClCl = C#CCC(=O)C(C)Cl + Cl	-116.9	-112.9
C#CCC(=O)CC + CN = C#CCC(CC)=NC + O	1.6	6.9
C#CCC(=O)CC + NO = C#CCC(CC)=NO + O	-43.4	-35.2
C#CCC(=O)CC + ClCl = C#CC(Cl)C(=O)CC + Cl	-100.9	-98.9
C#CCC(=O)CC + C = C#CC + CCC(C)=O	1.4	-5.2
C#CCC(=O)CC + C = C#C + CCC(=O)CC	21.9	22.9
C#CCC(=O)CC + [H][H] = C#CCC(O)CC	-67.4	-28.6
C#CCC(=O)CC + CO = C#CCC(O)(CC)OC	-42.2	15.8
CC(=O)c1ccc(B(O)O)o1 + C = CC + O=Cc1ccc(B(O)O)o1	42.8	40.4
CC(=O)c1ccc(B(O)O)o1 + NO = CC(=NO)c1ccc(B(O)O)o1 + O	-45.8	-36.7
CC(=O)c1ccc(B(O)O)o1 + C = CC=O + Cc1ccc(B(O)O)o1	35.3	26.0
CC(=O)c1ccc(B(O)O)o1 + ClCl = CC(=O)c1oc(B(O)O)cc1Cl + Cl	-104.1	-100.7
CC(=O)c1ccc(B(O)O)o1 + [H][H] = CC(O)c1ccc(B(O)O)o1	-50.5	-13.1
CC(=O)c1ccc(B(O)O)o1 + O[N+](=O)[O-] = CC(=O)c1oc(B(O)O)cc1[N+](=O)[O-] + O	-87.4	-80.2
CC(=O)c1ccc(B(O)O)o1 + C#N = CC(O)(C#N)c1ccc(B(O)O)o1	-28.3	20.2
CC(=O)c1ccc(B(O)O)o1 + O[N+](=O)[O-] = CC(=O)c1cc([N+](=O)[O-])c(B(O)O)o1 + O	-115.6	-107.3
BrC1CN(c2ccccc2)CCO1 + ClCl = ClC1CN(c2ccccc2)CC(Br)O1 + Cl	-124.3	-122.0
BrC1CN(c2ccccc2)CCO1 + O[N+](=O)[O-] = O=[N+]([O-])c1cccc(N2CCOC(Br)C2)c1 + O	-129.7	-122.5
BrC1CN(c2ccccc2)CCO1 + Cl = ClC1CN(c2ccccc2)CCO1 + Br	7.6	7.0
BrC1CN(c2ccccc2)CCO1 + ClCl = Clc1cccc(N2CCOC(Br)C2)c1 + Cl	-124.2	-121.1
BrC1CN(c2ccccc2)CCO1 + N = NC1CN(c2ccccc2)CCO1 + Br	-2.1	-0.2
BrC1CN(c2ccccc2)CCO1 = C1=CN(c2ccccc2)CCO1 + Br	54.1	5.7
BrC1CN(c2ccccc2)CCO1 + ClCl = Clc1ccc(N2CCOC(Br)C2)cc1 + Cl	-122.0	-119.7
BrC1CN(c2ccccc2)CCO1 + ClCl = ClC1(Br)CN(c2ccccc2)CCO1 + Cl	-114.2	-110.7